Distorted molecules, calculated positions (Å), relaxed positions (Å), forces (kcal/mol/Å, ±0.2) and work on the way back, half of force times distance (kcal/mol). Atoms in the order of the SMILES, hydrogens last

O=C(O)[C@@H]1N[C@H]1c1ccc([N+](=O)[O-])cc1

atom x y z x0 y0 z0 Fx Fy Fz work
O1 -2.705 -0.010 3.481 -2.697 0.037 3.416 30.9 90.1 -61.6 4.2
C2 -2.325 0.937 2.682 -2.352 0.888 2.635 -29.4 -156.7 29.8 3.5
O3 -2.284 2.181 2.959 -2.304 2.195 2.930 -4.8 51.2 20.3 0.1
C4 -1.911 0.575 1.262 -1.924 0.611 1.242 7.5 -32.9 90.2 -1.5
N5 -2.354 -0.633 0.698 -2.325 -0.672 0.677 40.2 -10.3 -24.5 1.0
C6 -0.886 -0.507 1.105 -0.936 -0.505 1.076 -22.3 27.8 -74.0 1.7
C7 0.181 -0.431 -0.023 0.085 -0.440 0.002 -116.2 -4.6 59.3 6.3
C8 1.444 -0.549 0.315 1.437 -0.507 0.334 104.8 10.0 26.1 0.1
C9 2.432 -0.355 -0.726 2.412 -0.423 -0.649 63.5 -43.2 114.5 5.2
C10 2.069 -0.252 -1.980 2.007 -0.275 -1.966 -84.5 9.9 -99.0 1.8
N11 2.985 -0.185 -3.132 3.030 -0.186 -3.015 94.8 -1.5 161.1 11.6
O12 4.213 -0.190 -2.721 4.202 -0.239 -2.670 -49.9 -0.8 -50.2 -1.0
O13 2.547 -0.082 -4.192 2.649 -0.064 -4.169 -18.5 5.8 -102.1 -2.1
C14 0.672 -0.203 -2.367 0.670 -0.211 -2.328 14.6 0.6 77.7 1.5
C15 -0.257 -0.260 -1.304 -0.292 -0.297 -1.333 -29.4 -1.5 -99.4 2.0
H16 -2.655 2.323 3.849 -2.585 2.283 3.850 5.9 -3.7 -6.4 0.3
H17 -1.880 1.367 0.679 -1.888 1.448 0.561 5.3 81.4 -67.9 7.3
H18 -2.796 -1.164 1.398 -2.815 -1.190 1.403 -17.8 -20.6 26.4 0.5
H19 -0.598 -0.953 1.985 -0.626 -0.978 2.000 11.6 -25.8 42.0 0.5
H20 1.743 -0.698 1.422 1.731 -0.626 1.369 -7.8 5.6 -50.0 1.6
H21 3.531 -0.524 -0.434 3.463 -0.475 -0.416 -42.9 14.2 -16.3 1.7
H22 0.329 -0.083 -3.352 0.403 -0.104 -3.367 -0.7 0.3 -24.6 0.2
H23 -1.365 -0.290 -1.642 -1.343 -0.270 -1.582 44.9 4.7 28.4 1.4

Sum of the work: 47.8 kcal/mol. Energy above the relaxed shape: 48.0 kcal/mol

CCC(=O)O/N=C\C(C)(C)C

atom x y z x0 y0 z0 Fx Fy Fz work
C1 0.666 -3.963 2.197 0.632 -3.873 2.187 4.7 98.9 -58.2 4.7
C2 0.030 -2.568 1.764 0.045 -2.553 1.719 18.7 -4.3 -7.9 0.3
C3 0.804 -1.891 0.697 0.905 -1.922 0.660 147.9 -94.2 -21.5 9.3
O4 1.900 -2.350 0.248 1.924 -2.381 0.230 -64.5 10.0 32.8 -1.2
O5 0.535 -0.764 0.160 0.506 -0.719 0.132 -56.3 66.7 -15.0 2.5
N6 -0.739 -0.274 0.657 -0.701 -0.227 0.683 19.1 -32.4 18.7 -0.2
C7 -0.989 0.840 0.183 -1.028 0.887 0.154 -40.6 97.5 -38.4 3.6
C8 -0.366 1.792 -0.925 -0.354 1.717 -0.918 8.5 -95.2 9.2 3.7
C9 1.030 2.123 -0.501 1.041 2.157 -0.461 -78.2 144.8 4.9 2.1
C10 -1.241 2.968 -1.121 -1.220 2.957 -1.141 42.8 10.2 -24.3 0.6
C11 -0.317 0.895 -2.228 -0.261 0.932 -2.230 153.2 106.7 13.1 6.3
H12 1.609 -3.704 2.584 1.627 -3.730 2.603 27.4 -6.8 11.1 0.4
H13 0.705 -4.620 1.379 0.721 -4.574 1.361 6.6 -16.4 -23.3 -0.1
H14 0.019 -4.278 2.880 -0.005 -4.313 2.952 -53.3 -41.4 72.5 4.0
H15 -0.043 -1.802 2.549 -0.064 -1.842 2.537 -5.2 -14.9 3.8 0.3
H16 -0.920 -2.643 1.285 -0.959 -2.675 1.313 -27.2 -9.8 7.4 0.8
H17 -1.925 1.329 0.554 -1.953 1.266 0.578 13.0 -22.5 1.4 0.5
H18 1.029 2.695 0.440 0.987 2.710 0.477 -4.8 -6.1 -0.2 0.1
H19 1.662 1.419 -0.397 1.702 1.305 -0.326 92.0 -126.4 14.0 9.5
H20 1.474 2.837 -1.174 1.471 2.814 -1.217 2.2 7.0 -16.4 0.3
H21 -2.195 2.689 -1.405 -2.223 2.682 -1.467 -43.7 -12.6 -21.0 1.3
H22 -0.744 3.562 -1.898 -0.775 3.589 -1.909 -11.3 2.1 0.7 0.2
H23 -1.346 3.570 -0.275 -1.306 3.546 -0.226 2.0 22.1 36.3 0.7
H24 -1.174 0.581 -2.520 -1.247 0.601 -2.556 -133.1 -46.5 -41.0 5.1
H25 0.129 1.594 -3.082 0.150 1.582 -3.003 -21.8 -32.4 36.9 1.4
H26 0.385 0.081 -2.128 0.383 0.062 -2.130 2.0 -4.4 4.7 0.0

Sum of the work: 56.3 kcal/mol. Energy above the relaxed shape: 54.3 kcal/mol

C=C(C)/C(=C\C(N)=O)C1CC1

atom x y z x0 y0 z0 Fx Fy Fz work
C1 0.148 -1.874 -1.529 0.258 -1.888 -1.441 47.0 -180.9 -39.9 2.1
C2 -0.006 -0.695 -1.024 -0.072 -0.649 -1.063 -41.2 49.7 -89.6 4.2
C3 -0.536 0.377 -1.998 -0.700 0.350 -1.990 -175.3 -142.3 -5.7 16.3
C4 0.363 -0.287 0.261 0.247 -0.159 0.309 -106.0 93.8 145.7 15.6
C5 -0.711 -0.218 1.492 -0.583 -0.213 1.362 119.5 -15.4 -123.4 15.6
C6 -2.078 -0.737 1.483 -1.991 -0.686 1.441 5.5 24.6 29.6 0.2
N7 -2.600 -1.401 0.361 -2.497 -1.418 0.412 -27.5 7.4 58.4 0.0
O8 -2.636 -0.326 2.530 -2.669 -0.386 2.411 -21.9 -35.0 -48.2 4.3
C9 1.499 0.731 0.198 1.590 0.478 0.400 15.7 -441.4 113.1 68.0
C10 1.783 1.909 0.042 1.724 1.968 0.166 65.2 357.4 -20.1 7.4
C11 2.180 1.438 1.645 1.994 1.383 1.523 -314.4 65.4 -99.5 33.5
H12 0.655 -2.707 -0.866 0.726 -2.579 -0.754 -26.0 40.2 -20.7 0.5
H13 0.012 -2.511 -2.641 0.075 -2.227 -2.453 -1.2 70.1 69.4 16.4
H14 -0.081 1.183 -2.131 -0.061 1.227 -2.090 109.5 151.0 -20.4 4.0
H15 -0.928 0.012 -3.032 -0.864 -0.079 -2.977 37.3 -3.0 35.5 2.3
H16 -1.590 0.760 -1.729 -1.656 0.686 -1.586 31.5 -13.1 16.5 0.6
H17 -0.329 0.255 2.399 -0.253 0.185 2.311 -8.9 -6.9 -9.2 0.3
H18 -1.892 -1.804 -0.261 -1.890 -1.828 -0.274 -22.2 -1.3 8.1 -0.1
H19 -3.575 -1.793 0.565 -3.413 -1.803 0.554 53.3 11.6 -20.6 4.4
H20 2.213 -0.194 0.018 2.380 -0.119 -0.039 3.9 54.2 -8.8 2.6
H21 0.785 2.490 0.000 0.805 2.524 0.049 45.0 3.3 4.4 0.6
H22 2.679 2.389 -0.580 2.556 2.316 -0.426 -50.7 -29.6 28.1 6.4
H23 3.062 1.221 1.792 3.019 1.324 1.854 193.7 -50.8 35.9 -5.7
H24 1.253 1.648 2.375 1.277 1.591 2.301 68.2 -8.9 -38.8 2.5

Sum of the work: 202.2 kcal/mol. Energy above the relaxed shape: 206.1 kcal/mol

CCc1ccc(CC(C)=O)cc1

atom x y z x0 y0 z0 Fx Fy Fz work
C1 0.344 -3.158 1.959 0.344 -3.181 1.950 -18.2 -39.1 7.5 0.4
C2 -0.739 -3.020 0.908 -0.746 -2.995 0.896 -7.1 6.8 -24.4 0.3
C3 -0.725 -1.654 0.270 -0.696 -1.628 0.269 9.2 15.5 -1.0 0.3
C4 -1.272 -0.537 0.928 -1.249 -0.523 0.921 22.3 -8.5 -29.9 0.3
C5 -1.147 0.724 0.376 -1.173 0.746 0.366 -21.2 38.6 2.7 0.7
C6 -0.557 0.987 -0.863 -0.542 0.950 -0.862 6.0 -50.0 0.3 1.0
C7 -0.495 2.338 -1.454 -0.451 2.341 -1.441 72.0 1.3 8.3 1.6
C8 0.400 3.235 -0.571 0.423 3.228 -0.572 15.9 -24.1 -11.7 0.3
C9 1.872 2.907 -0.550 1.893 2.898 -0.533 13.2 -7.5 37.5 0.5
O10 -0.027 4.133 0.092 -0.051 4.137 0.073 -19.1 20.2 12.1 0.2
C11 -0.010 -0.137 -1.510 0.014 -0.147 -1.512 -8.2 13.3 16.1 -0.2
C12 -0.063 -1.401 -0.940 -0.063 -1.420 -0.953 0.7 -24.4 -11.5 0.3
H13 0.256 -2.455 2.757 0.241 -2.441 2.743 -4.2 15.3 9.6 0.1
H14 0.241 -4.165 2.419 0.289 -4.171 2.400 6.9 12.3 -5.1 0.2
H15 1.317 -3.070 1.532 1.332 -3.059 1.508 16.5 1.4 -8.0 0.2
H16 -0.609 -3.765 0.092 -0.637 -3.751 0.118 -0.6 6.9 15.1 0.3
H17 -1.739 -3.165 1.323 -1.725 -3.148 1.354 3.5 -4.5 3.6 0.0
H18 -1.753 -0.652 1.855 -1.750 -0.662 1.871 -14.0 -3.6 24.2 0.2
H19 -1.621 1.595 0.869 -1.610 1.590 0.886 8.0 -15.2 -0.7 0.1
H20 -0.030 2.335 -2.446 -0.029 2.290 -2.445 -5.3 -5.3 2.0 0.1
H21 -1.402 2.795 -1.490 -1.435 2.804 -1.495 -62.7 28.5 -4.7 1.2
H22 2.066 1.869 -0.190 2.030 1.875 -0.180 -8.1 15.4 -5.6 0.2
H23 2.418 3.609 0.130 2.410 3.591 0.121 -13.8 -12.8 -15.3 0.2
H24 2.281 2.958 -1.528 2.310 2.950 -1.539 8.6 2.8 -21.8 0.2
H25 0.446 -0.013 -2.463 0.505 -0.011 -2.468 8.2 1.2 -14.7 0.3
H26 0.378 -2.244 -1.522 0.367 -2.263 -1.480 -8.8 15.3 15.2 0.2

Sum of the work: 9.1 kcal/mol. Energy above the relaxed shape: 9.0 kcal/mol

O=CCOCS

atom x y z x0 y0 z0 Fx Fy Fz work
O1 -0.693 1.908 -1.132 -0.693 1.908 -1.132 -0.8 -0.9 0.3 0.0
C2 -1.382 0.963 -0.841 -1.382 0.963 -0.841 0.6 1.1 -0.4 0.0
C3 -0.861 -0.410 -0.496 -0.861 -0.410 -0.496 -0.2 -0.1 0.2 0.0
O4 0.521 -0.563 -0.639 0.521 -0.563 -0.639 0.1 -0.6 -0.1 0.0
C5 1.284 0.087 0.346 1.284 0.087 0.346 -1.0 1.8 0.7 0.0
S6 1.120 -0.620 2.012 1.120 -0.620 2.012 -66.8 132.0 32.2 0.0
H7 -2.484 1.048 -0.802 -2.484 1.048 -0.802 0.2 0.0 0.0 0.0
H8 -1.193 -0.651 0.523 -1.193 -0.651 0.523 -0.1 0.1 0.0 0.0
H9 -1.340 -1.127 -1.165 -1.340 -1.127 -1.165 0.0 0.0 -0.1 0.0
H10 1.006 1.135 0.445 1.006 1.135 0.445 0.3 -0.1 -0.4 0.0
H11 2.315 0.015 0.023 2.315 0.015 0.023 0.6 -0.5 0.0 0.0
H12 1.637 -1.646 1.759 1.707 -1.786 1.725 67.1 -132.7 -32.4 12.2

Sum of the work: 12.2 kcal/mol. Energy above the relaxed shape: 10.6 kcal/mol